# Computed enthalpies of isomers (gas phase, 298.15 K)

## C13H15BrN6OS (±0.3 kcal/mol)

isomer: enthalpy above the lowest of these (kcal/mol)
O=C(CN(c1cccnn1)[C@H]1C[C@H](Br)SCN1)c1cnc[nH]1: 0.0
O=C(CN(c1cccnn1)[C@H]1C[C@@H](Br)SCN1)c1cnc[nH]1: 0.7

## C7H11NO3 (±0.2 kcal/mol)

COC(=O)C/N=C/CC(C)=O: 0.0
COC(=O)C/N=C\CC(C)=O: 2.6

## C7H13BrClNS (±0.2 kcal/mol)

NCS[C@H]1C[C@H](CBr)[C@H](Cl)C1: 0.0
NCS[C@H]1C[C@@H](CBr)[C@H](Cl)C1: 0.8
NCS[C@H]1C[C@H](CBr)[C@@H](Cl)C1: 0.9
NCS[C@H]1C[C@@H](CBr)[C@@H](Cl)C1: 1.7

## C10H11NO3S (±0.2 kcal/mol)

CC(=O)N/C(O)=C\C(=O)Cc1cccs1: 0.0
CC(=O)N/C(O)=C/C(=O)Cc1cccs1: 1.7

## C11H13NO4S (±0.7 kcal/mol)

CC(=O)CC(=O)Nc1cccc(S(C)(=O)=O)c1: 0.0
C[S@](=O)CC(=O)OC(=O)Cc1ccc(N)cc1: 9.4
CS(=O)(=O)/C=C/C(=O)OCc1ccc(N)cc1: 20.1
C=Cc1cccc(S(=O)(=O)NCC(=O)OC)c1: 20.2

## C10H13NO2 (±0.2 kcal/mol)

C#CC/C=C\OCC(=C)NC(C)=O: 0.0
C#CC/C=C/OCC(=C)NC(C)=O: 0.7

## C12H15NO (±0.2 kcal/mol)

CN(C)C/C=C/c1cccc(C=O)c1: 0.0
CN(C)C/C=C\c1cccc(C=O)c1: 1.9

## C10H7N3O3 (±0.3 kcal/mol)

O=C(O)c1ccc(/N=C/c2cnoc2)nc1: 0.0
O=C(O)c1ccc(/N=C\c2cnoc2)nc1: 4.8